Conformers of Cc1[nH]nc2c1CC[C@@H]2[Si](C)(C)CC(N)=O (computed, gas phase, atoms numbered as in the SMILES, hydrogens last, from a machine-learned potential, ±0.004 eV)

| conformer | shape | relative energy (eV) |
| --- | --- | --- |
| 1 | C8-C9-Si10-C11 -52°; C9-Si10-C13-C14 -56°; Si10-C13-C14-N15 96°; C13-C14-N15-H34 -12°; hydrogen bond N15-H···N4 2.08 Å | 0.000 |
| 2 | C8-C9-Si10-C11 -56°; C9-Si10-C13-C14 -51°; Si10-C13-C14-N15 98°; C13-C14-N15-H34 -14°; hydrogen bond N15-H···N4 2.14 Å | 0.034 |
| 3 | C8-C9-Si10-C11 66°; C9-Si10-C13-C14 110°; Si10-C13-C14-N15 -94°; C13-C14-N15-H34 171°; hydrogen bond N15-H···N4 2.12 Å | 0.099 |
| 4 | C8-C9-Si10-C11 162°; C9-Si10-C13-C14 49°; Si10-C13-C14-N15 -106°; C13-C14-N15-H34 19° | 0.135 |